Bond dissociation enthalpy by substituent, computed (isolated molecules, 298.15 K, ±0.5 kcal/mol)

| substituent | molecule | product | bond dissociation enthalpy (kcal/mol) |
| --- | --- | --- | --- |
| ethyl | C=CCCC(C=C)CC | C=[C]C(CC)CCC=C + [H] | 107.2 |
| methoxymethyl | C=CCCC(C=C)COC | C=[C]C(CCC=C)COC + [H] | 107.9 |
| hydroxymethyl | C=CCCC(C=C)CO | C=[C]C(CO)CCC=C + [H] | 107.9 |
| methoxycarbonyl | C=CCCC(C=C)C(=O)OC | C=[C]C(CCC=C)C(=O)OC + [H] | 109.5 |
| 2-oxopropyl | C=CCCC(C=C)CC(C)=O | C=[C]C(CCC=C)CC(C)=O + [H] | 108.0 |
| 4-methoxyphenyl | C=CCCC(C=C)c1ccc(OC)cc1 | C=[C]C(CCC=C)c1ccc(OC)cc1 + [H] | 107.4 |
| formyl | C=CCCC(C=C)C=O | C=[C]C(C=O)CCC=C + [H] | 108.1 |
| isopropyl | C=CCCC(C=C)C(C)C | C=[C]C(CCC=C)C(C)C + [H] | 106.9 |
| cyclobutyl | C=CCCC(C=C)C1CCC1 | C=[C]C(CCC=C)C1CCC1 + [H] | 107.7 |
| bromo | C=CCCC(Br)C=C | C=[C]C(Br)CCC=C + [H] | 110.0 |
| cyclopropyl | C=CCCC(C=C)C1CC1 | C=[C]C(CCC=C)C1CC1 + [H] | 107.8 |
| silyl | C=CCCC([SiH3])C=C | C=[C]C([SiH3])CCC=C + [H] | 107.3 |
| chloromethyl | C=CCCC(C=C)CCl | C=[C]C(CCl)CCC=C + [H] | 108.1 |
| phenyl | C=CCCC(C=C)c1ccccc1 | C=[C]C(CCC=C)c1ccccc1 + [H] | 107.4 |
| mercapto | C=CCCC(S)C=C | C=[C]C(S)CCC=C + [H] | 109.5 |
| ethynyl | C#CC(C=C)CCC=C | C#CC([C]=C)CCC=C + [H] | 109.1 |
| 4-chlorophenyl | C=CCCC(C=C)c1ccc(Cl)cc1 | C=[C]C(CCC=C)c1ccc(Cl)cc1 + [H] | 107.5 |
| carbamoyl | C=CCCC(C=C)C(N)=O | C=[C]C(CCC=C)C(N)=O + [H] | 107.6 |
| dihydroxyboryl | C=CCCC(C=C)B(O)O | C=[C]C(CCC=C)B(O)O + [H] | 107.3 |
| 4-aminophenyl | C=CCCC(C=C)c1ccc(N)cc1 | C=[C]C(CCC=C)c1ccc(N)cc1 + [H] | 107.3 |
| methoxy | C=CCCC(C=C)OC | C=[C]C(CCC=C)OC + [H] | 109.0 |
| acetyl | C=CCCC(C=C)C(C)=O | C=[C]C(CCC=C)C(C)=O + [H] | 107.6 |
| 4-(trifluoromethyl)phenyl | C=CCCC(C=C)c1ccc(C(F)(F)F)cc1 | C=[C]C(CCC=C)c1ccc(C(F)(F)F)cc1 + [H] | 107.6 |
| trifluoromethoxy | C=CCCC(C=C)OC(F)(F)F | C=[C]C(CCC=C)OC(F)(F)F + [H] | 109.4 |
| cyanomethyl | C=CCCC(C=C)CC#N | C=[C]C(CC#N)CCC=C + [H] | 108.8 |
| phenoxy | C=CCCC(C=C)Oc1ccccc1 | C=[C]C(CCC=C)Oc1ccccc1 + [H] | 108.9 |
| carboxy | C=CCCC(C=C)C(=O)O | C=[C]C(CCC=C)C(=O)O + [H] | 109.8 |
| 4-nitrophenyl | C=CCCC(C=C)c1ccc([N+](=O)[O-])cc1 | C=[C]C(CCC=C)c1ccc([N+](=O)[O-])cc1 + [H] | 107.7 |
| 4-pyridyl | C=CCCC(C=C)c1ccncc1 | C=[C]C(CCC=C)c1ccncc1 + [H] | 107.5 |
| dimethylphosphino | C=CCCC(C=C)P(C)C | C=[C]C(CCC=C)P(C)C + [H] | 107.9 |
| propynyl | C=CCCC(C#CC)C=C | C=[C]C(C#CC)CCC=C + [H] | 108.8 |
| dimethylamino | C=CCCC(C=C)N(C)C | C=[C]C(CCC=C)N(C)C + [H] | 107.3 |
| aminomethyl | C=CCCC(C=C)CN | C=[C]C(CN)CCC=C + [H] | 107.2 |
| fluoromethyl | C=CCCC(C=C)CF | C=[C]C(CF)CCC=C + [H] | 108.0 |
| cyano | C=CCCC(C#N)C=C | C=[C]C(C#N)CCC=C + [H] | 109.1 |
| acetoxy | C=CCCC(C=C)OC(C)=O | C=[C]C(CCC=C)OC(C)=O + [H] | 109.5 |
| H | C=CCCCC=C | C=[C]CCCC=C + [H] | 107.5 |
| tert-butyl | C=CCCC(C=C)C(C)(C)C | C=[C]C(CCC=C)C(C)(C)C + [H] | 106.8 |
| methylthio | C=CCCC(C=C)SC | C=[C]C(CCC=C)SC + [H] | 109.5 |
| fluoro | C=CCCC(F)C=C | C=[C]C(F)CCC=C + [H] | 109.3 |

| substituent | molecule | product | bond dissociation enthalpy (kcal/mol) |
| --- | --- | --- | --- |
| fluoro | C=Cc1cccc(F)c1 | C=Cc1c[c]cc(F)c1 + [H] | 112.9 |
| acetoxy | C=Cc1cccc(OC(C)=O)c1 | C=Cc1c[c]cc(OC(C)=O)c1 + [H] | 113.0 |
| H | C=Cc1ccccc1 (styrene) | C=Cc1c[c]ccc1 + [H] | 112.5 |
| 4-pyridyl | C=Cc1cccc(-c2ccncc2)c1 | C=Cc1c[c]cc(-c2ccncc2)c1 + [H] | 112.7 |
| carboxymethyl | C=Cc1cccc(CC(=O)O)c1 | C=Cc1c[c]cc(CC(=O)O)c1 + [H] | 112.7 |
| cyclobutyl | C=Cc1cccc(C2CCC2)c1 | C=Cc1c[c]cc(C2CCC2)c1 + [H] | 112.4 |
| 4-methylphenyl | C=Cc1cccc(-c2ccc(C)cc2)c1 | C=Cc1c[c]cc(-c2ccc(C)cc2)c1 + [H] | 112.5 |
| 4-chlorophenyl | C=Cc1cccc(-c2ccc(Cl)cc2)c1 | C=Cc1c[c]cc(-c2ccc(Cl)cc2)c1 + [H] | 112.6 |
| methoxymethyl | C=Cc1cccc(COC)c1 | C=Cc1c[c]cc(COC)c1 + [H] | 112.5 |
| benzyl | C=Cc1cccc(Cc2ccccc2)c1 | C=Cc1c[c]cc(Cc2ccccc2)c1 + [H] | 112.4 |
| formyl | C=Cc1cccc(C=O)c1 | C=Cc1c[c]cc(C=O)c1 + [H] | 112.9 |
| oxiranyl | C=Cc1cccc(C2CO2)c1 | C=Cc1c[c]cc(C2CO2)c1 + [H] | 112.8 |
| 4-fluorophenyl | C=Cc1cccc(-c2ccc(F)cc2)c1 | C=Cc1c[c]cc(-c2ccc(F)cc2)c1 + [H] | 112.6 |
| 4-methoxyphenyl | C=Cc1cccc(-c2ccc(OC)cc2)c1 | C=Cc1c[c]cc(-c2ccc(OC)cc2)c1 + [H] | 112.6 |
| carboxy | C=Cc1cccc(C(=O)O)c1 | C=Cc1c[c]cc(C(=O)O)c1 + [H] | 113.0 |
| dimethylphosphino | C=Cc1cccc(P(C)C)c1 | C=Cc1c[c]cc(P(C)C)c1 + [H] | 112.2 |
| nitro | C=Cc1cccc([N+](=O)[O-])c1 | C=Cc1c[c]cc([N+](=O)[O-])c1 + [H] | 113.5 |
| methylthio | C=Cc1cccc(SC)c1 | C=Cc1c[c]cc(SC)c1 + [H] | 112.5 |
| bromo | C=Cc1cccc(Br)c1 | C=Cc1c[c]cc(Br)c1 + [H] | 112.8 |
| ethyl | C=Cc1cccc(CC)c1 | C=Cc1c[c]cc(CC)c1 + [H] | 112.4 |
| 4-cyanophenyl | C=Cc1cccc(-c2ccc(C#N)cc2)c1 | C=Cc1c[c]cc(-c2ccc(C#N)cc2)c1 + [H] | 112.8 |
| silyl | C=Cc1cccc([SiH3])c1 | C=Cc1c[c]cc([SiH3])c1 + [H] | 112.3 |